# Computed conformers (isolated molecules, atoms numbered as in the SMILES, hydrogens last, ±0.004 eV)

## CC(=O)O[C@@H](O)/C=C\c1ccco1

conformer: shape | energy above the lowest (eV)
1: C1-C2-O4-C5 176°; C2-O4-C5-O6 69°; O4-C5-O6-H18 -72°; O4-C5-C7-C8 80°; C7-C8-C9-C10 178°; hydrogen bond O6-H···O3 2.19 Å | 0.000
2: C1-C2-O4-C5 179°; C2-O4-C5-O6 66°; O4-C5-O6-H18 -72°; O4-C5-C7-C8 85°; C7-C8-C9-C10 -21°; hydrogen bond O6-H···O3 2.16 Å | 0.023
3: C1-C2-O4-C5 -180°; C2-O4-C5-O6 -60°; O4-C5-O6-H18 68°; O4-C5-C7-C8 82°; C7-C8-C9-C10 177°; hydrogen bond O6-H···O3 2.08 Å | 0.085

## CC(C)N1CCC[C@@](N(C)C)(S(N)(=O)=O)NC1

1: C1-C2-N4-C5 -64°; C7-C8-N9-C10 45°; C7-C8-S12-N13 54°; C8-S12-N13-H37 -73° | 0.000
2: C1-C2-N4-C5 73°; C7-C8-N9-C10 -174°; C7-C8-S12-N13 51°; C8-S12-N13-H37 93° | 0.028
3: C1-C2-N4-C5 77°; C7-C8-N9-C10 47°; C7-C8-S12-N13 -50°; C8-S12-N13-H37 112° | 0.055
4: C1-C2-N4-C5 -68°; C7-C8-N9-C10 42°; C7-C8-S12-N13 -76°; C8-S12-N13-H37 129° | 0.139
5: C1-C2-N4-C5 -171°; C7-C8-N9-C10 37°; C7-C8-S12-N13 44°; C8-S12-N13-H37 42°; hydrogen bond N13-H···N4 1.98 Å | 0.179

## O=C(Nc1ccc(/C=N/O)cc1)[C@@H]1CCCCS1

1: O1-C2-N3-C4 -1°; C2-N3-C4-C5 -179°; C6-C7-C8-N9 0°; C8-N9-O10-H23 -180°; O1-C2-C13-C14 -90°; C2 on C13 equatorial | 0.000
2: O1-C2-N3-C4 2°; C2-N3-C4-C5 176°; C6-C7-C8-N9 0°; C8-N9-O10-H23 -180°; O1-C2-C13-C14 -43° | 0.091
3: O1-C2-N3-C4 0°; C2-N3-C4-C5 4°; C6-C7-C8-N9 -179°; C8-N9-O10-H23 -180°; O1-C2-C13-C14 -56° | 0.128
4: O1-C2-N3-C4 0°; C2-N3-C4-C5 177°; C6-C7-C8-N9 -1°; C8-N9-O10-H23 180°; O1-C2-C13-C14 -82° | 0.151
5: O1-C2-N3-C4 0°; C2-N3-C4-C5 -176°; C6-C7-C8-N9 -179°; C8-N9-O10-H23 -180°; O1-C2-C13-C14 -80° | 0.163

## O=C(Nc1ccc(/C=N\O)cc1)[C@@H]1CCCCS1

1: O1-C2-N3-C4 1°; C2-N3-C4-C5 0°; C6-C7-C8-N9 1°; C8-N9-O10-H23 180°; O1-C2-C13-C14 -31°; C2 on C13 axial | 0.000
2: O1-C2-N3-C4 0°; C2-N3-C4-C5 -179°; C6-C7-C8-N9 -1°; C8-N9-O10-H23 -180°; O1-C2-C13-C14 -89°; C2 on C13 equatorial | 0.080
3: O1-C2-N3-C4 2°; C2-N3-C4-C5 -180°; C6-C7-C8-N9 -179°; C8-N9-O10-H23 180°; O1-C2-C13-C14 -9°; C2 on C13 equatorial | 0.089
4: O1-C2-N3-C4 -4°; C2-N3-C4-C5 -175°; C6-C7-C8-N9 180°; C8-N9-O10-H23 -180°; O1-C2-C13-C14 83°; C2 on C13 equatorial | 0.225

## NC(=O)/C=C/CB(O)O

1: H10-N1-C2-O3 170°; N1-C2-C4-C5 177°; C4-C5-C6-B7 -97°; C5-C6-B7-O8 -162°; C6-B7-O8-H16 -178° | 0.000
2: H10-N1-C2-O3 -4°; N1-C2-C4-C5 -178°; C4-C5-C6-B7 95°; C5-C6-B7-O8 -20°; C6-B7-O8-H16 3° | 0.102
3: H10-N1-C2-O3 178°; N1-C2-C4-C5 -179°; C4-C5-C6-B7 121°; C5-C6-B7-O8 -145°; C6-B7-O8-H16 -177° | 0.176
4: H10-N1-C2-O3 -158°; N1-C2-C4-C5 17°; C4-C5-C6-B7 -119°; C5-C6-B7-O8 -35°; C6-B7-O8-H16 -179° | 0.214
5: H10-N1-C2-O3 -8°; N1-C2-C4-C5 179°; C4-C5-C6-B7 -39°; C5-C6-B7-O8 -156°; C6-B7-O8-H16 -176° | 0.256

## NC(=O)/C=C\CB(O)O

1: H10-N1-C2-O3 3°; N1-C2-C4-C5 156°; C4-C5-C6-B7 87°; C5-C6-B7-O8 -73°; C6-B7-O8-H16 0°; hydrogen bond O8-H···O3 1.80 Å | 0.000
2: H10-N1-C2-O3 -174°; N1-C2-C4-C5 -158°; C4-C5-C6-B7 -87°; C5-C6-B7-O8 73°; C6-B7-O8-H16 1°; hydrogen bond O8-H···O3 1.81 Å | 0.135
3: H10-N1-C2-O3 -178°; N1-C2-C4-C5 -177°; C4-C5-C6-B7 -51°; C5-C6-B7-O8 155°; C6-B7-O8-H16 179° | 0.349
4: H10-N1-C2-O3 -8°; N1-C2-C4-C5 35°; C4-C5-C6-B7 -99°; C5-C6-B7-O8 83°; C6-B7-O8-H16 -176°; hydrogen bond N1-H···O8 2.08 Å | 0.396